Electron affinities of radicals (calculated, gas phase, 298.15 K, from a machine-learned potential, ±0.4 kcal/mol)

{"radical": "[CH2]S(=O)CCCO", "anion": "[CH2-]S(=O)CCCO", "electron_affinity_kcal_per_mol": 48.1}
{"radical": "CS(=O)[CH]CCO", "anion": "CS(=O)[CH-]CCO", "electron_affinity_kcal_per_mol": 45.0}
{"radical": "CS(=O)CCC[O]", "anion": "CS(=O)CCC[O-]", "electron_affinity_kcal_per_mol": 57.6}
{"radical": "[CH2]S(=O)CCF", "anion": "[CH2-]S(=O)CCF", "electron_affinity_kcal_per_mol": 46.0}
{"radical": "CS(=O)[CH]CF", "anion": "CS(=O)[CH-]CF", "electron_affinity_kcal_per_mol": 50.1}
{"radical": "[CH2]S(=O)CCO", "anion": "[CH2-]S(=O)CCO", "electron_affinity_kcal_per_mol": 49.1}
{"radical": "CS(=O)[CH]CO", "anion": "CS(=O)[CH-]CO", "electron_affinity_kcal_per_mol": 45.2}
{"radical": "CS(=O)CC[O]", "anion": "CS(=O)CC[O-]", "electron_affinity_kcal_per_mol": 56.5}
{"radical": "[CH2]S(=O)CCS", "anion": "[CH2-]S(=O)CCS", "electron_affinity_kcal_per_mol": 45.5}
{"radical": "CS(=O)[CH]CS", "anion": "CS(=O)[CH-]CS", "electron_affinity_kcal_per_mol": 44.7}
{"radical": "CS(=O)CC[S]", "anion": "CS(=O)CC[S-]", "electron_affinity_kcal_per_mol": 59.0}
{"radical": "CSC[CH]C(=O)O", "anion": "CSC[CH-]C(=O)O", "electron_affinity_kcal_per_mol": 47.3}
{"radical": "CSCCC([O])=O", "anion": "CSCCC(=O)[O-]", "electron_affinity_kcal_per_mol": 83.5}
{"radical": "CSC[CH]C(=O)OO", "anion": "CSC[CH-]C(=O)OO", "electron_affinity_kcal_per_mol": 56.3}
{"radical": "CSCCC(=O)O[O]", "anion": "CSCCC(=O)O[O-]", "electron_affinity_kcal_per_mol": 62.6}
{"radical": "CSC[CH]C(C)=O", "anion": "CSC[CH-]C(C)=O", "electron_affinity_kcal_per_mol": 46.8}
{"radical": "[CH2]C(=O)CCSC", "anion": "[CH2-]C(=O)CCSC", "electron_affinity_kcal_per_mol": 47.0}
{"radical": "CSC[CH]C(N)=O", "anion": "CSC[CH-]C(N)=O", "electron_affinity_kcal_per_mol": 41.6}
{"radical": "CSCCC([NH])=O", "anion": "CSCCC([NH-])=O", "electron_affinity_kcal_per_mol": 70.9}
{"radical": "CSCC[CH]C#N", "anion": "CSCC[CH-]C#N", "electron_affinity_kcal_per_mol": 37.4}